Bond lengths and angles of O=C(O[C@H]1c2nccnc2[C@H]2CCCC[C@@H]12)n1cncn1, computed (gas phase, atoms numbered as in the SMILES, hydrogens last)

bond	length (Å)
O1=C2	1.198
C2-O3	1.320
O3-C4	1.452
C4-C5	1.502
C5:N6	1.326
N6:C7	1.338
C7:C8	1.393
C8:N9	1.339
N9:C10	1.328
C10-C11	1.499
C11-C12	1.534
C12-C13	1.523
C13-C14	1.524
C14-C15	1.528
C15-C16	1.528
C2-N17	1.411
N17:C18	1.358
C18:N19	1.308
N19:C20	1.370
C20:N21	1.313
C16-C4	1.536
N21:N17	1.362
C10:C5	1.396
C16-C11	1.549
C4-H22	1.086
C7-H23	1.081
C8-H24	1.082
C11-H25	1.091
C12-H26	1.090
C12-H27	1.094
C13-H28	1.095
C13-H29	1.090
C14-H30	1.091
C14-H31	1.091
C15-H32	1.092
C15-H33	1.093
C16-H34	1.094
C18-H35	1.075
C20-H36	1.075

angle	value (degrees)
O1-C2-O3	128.7
O1-C2-N17	121.2
O3-C2-N17	110.1
C2-O3-C4	116.4
O3-C4-C5	108.4
O3-C4-C16	109.8
C5-C4-C16	102.6
C4-C5-N6	125.9
C4-C5-C10	110.3
N6-C5-C10	123.7
C5-N6-C7	113.9
N6-C7-C8	122.6
C7-C8-N9	123.0
C8-N9-C10	114.3